## Calculated geometry (gas phase, Å, at the energy minimum)

### O=[N+]([O-])c1cnnc([N+](=O)[O-])c1, C4H2N4O4

14
C4H2N4O4
N -0.604 1.164 -2.025
N 1.354 -0.931 1.027
O -1.766 1.489 -1.853
H -1.687 0.382 0.353
O 0.070 1.393 -3.015
C -0.654 0.117 0.200
C 0.095 -0.577 1.142
C 1.381 0.047 -1.051
O 0.092 -1.572 3.236
N 2.014 -0.617 -0.086
C 0.049 0.427 -0.934
O -1.736 -0.634 2.524
N -0.563 -0.968 2.417
H 1.954 0.278 -1.935

Rotational constants (GHz): 2.069, 0.622, 0.478

### O=[N+]([O-])c1cnnc2nc[nH]c12, C5H3N5O2

15
C5H3N5O2
N -1.425 -1.145 1.741
N 0.582 -2.260 -1.017
H 1.373 0.782 -1.708
C 1.204 -1.370 -1.732
N -0.859 -2.007 0.900
H 1.833 -1.589 -2.579
O -0.765 2.896 1.320
C -0.418 0.736 0.627
N -0.211 2.168 0.520
N 0.999 -0.068 -1.322
H -1.712 0.802 2.337
C -1.217 0.173 1.614
C 0.175 -0.140 -0.250
C -0.087 -1.517 -0.059
O 0.527 2.539 -0.391

Rotational constants (GHz): 1.707, 0.937, 0.605

### O=[N+]([O-])c1cnnnc1[N+](=O)[O-], C3HN5O4

13
C3HN5O4
O 0.150 0.515 -2.688
N 1.556 0.319 1.265
O 2.266 -0.610 1.588
N -1.893 -0.605 1.540
C -0.204 -0.016 -0.496
C -1.529 -0.325 -0.711
O 1.812 1.508 1.290
N -0.632 -0.310 1.810
O 1.883 0.238 -1.395
H -1.946 -0.347 -1.707
C 0.198 -0.024 0.822
N 0.687 0.275 -1.621
N -2.348 -0.617 0.303

Rotational constants (GHz): 1.223, 1.129, 0.646

### O=[N+]([O-])c1conc1/N=N\[C@H]1CN[C@H](B(O)O)c2nncnc21, C9H9BN8O5

32
C9H9BN8O5
H -1.310 -4.273 -0.646
C 1.811 1.355 2.017
N -1.751 1.332 -2.308
H -2.541 -1.597 -3.070
N -1.112 -2.458 0.550
N 0.088 1.308 -0.798
O -1.544 -4.189 -1.579
C -1.874 -1.881 -0.565
O 3.876 1.859 1.650
N 0.112 -0.230 1.942
H -0.449 2.886 -2.031
O 1.004 4.497 0.438
C -1.422 -0.507 -0.965
N 3.016 0.871 2.154
O -0.358 3.165 1.492
H -1.470 -2.120 1.434
C 0.305 -2.140 0.481
B -1.908 -2.908 -1.810
H 1.615 -0.385 0.419
C 3.159 2.895 1.229
N 0.748 3.501 1.101
H -2.918 -1.795 -0.246
C -0.280 0.097 -0.419
C -0.697 1.882 -1.717
H 3.684 3.731 0.804
C 1.845 2.651 1.441
H 0.828 -2.655 1.285
H 0.706 -2.504 -0.467
C 0.567 -0.635 0.585
O -2.309 -2.534 -3.043
N 0.684 0.673 2.568
N -2.106 0.108 -1.928

Rotational constants (GHz): 0.525, 0.181, 0.151

### O=[N+]([O-])c1csc(B(O)OC(F)(F)F)c1, C5H3BF3NO4S

18
C5H3BF3NO4S
B -0.628 0.120 1.282
N 1.691 0.963 -3.203
C 0.033 -0.113 -0.098
C 0.564 0.815 -0.961
S 0.184 -1.700 -0.753
O 1.749 2.178 -3.069
H 1.265 -1.812 -2.948
F -0.860 -0.517 4.082
F -1.956 -2.259 3.470
C 1.077 0.211 -2.127
O -0.794 1.321 1.869
C -1.660 -1.012 3.144
O -1.069 -1.020 1.931
O 2.107 0.336 -4.165
H 0.599 1.881 -0.796
F -2.784 -0.305 3.145
H -0.463 2.063 1.362
C 0.945 -1.150 -2.162

Rotational constants (GHz): 1.536, 0.224, 0.203

### O=[N+]([O-])c1n[nH]c(C[C@]2(O)C[C@H](O)OCN2)n1, C7H11N5O5

28
C7H11N5O5
H 0.858 -0.721 1.755
C -0.525 -0.893 -0.678
N -0.675 1.217 2.572
H 1.980 -1.976 0.126
N -1.232 2.994 1.271
N -2.324 2.830 3.411
N -0.317 2.216 0.668
O -2.516 2.107 4.373
C 0.009 1.161 1.442
H -0.361 -0.975 -2.833
H -0.817 -1.591 0.108
C 0.871 -0.348 -0.379
H -1.254 -0.084 -0.709
H -1.775 -2.790 -2.910
N 1.925 -1.314 -0.638
C 1.002 0.115 1.071
H 1.875 -1.319 -2.708
O 0.472 -2.641 -1.992
H 2.030 0.868 -1.324
O 1.075 0.757 -1.260
H 2.480 -2.814 -1.957
O -1.772 -2.282 -2.095
C 1.740 -2.024 -1.884
O -2.834 3.920 3.211
H 2.016 0.494 1.214
C -1.394 2.342 2.402
H 0.005 2.403 -0.268
C -0.544 -1.651 -1.988

Rotational constants (GHz): 1.136, 0.214, 0.203